## Acidities, calculated (gas phase, 298.15 K, ±1.9 kJ/mol)

### OOCC(O)CC1CC1

| ion formed | atom | deprotonation enthalpy (kJ/mol) |
| --- | --- | --- |
| [O-]OCC(O)CC1CC1 | O | 1474.3 |
| [O-]C(COO)CC1CC1 | O | 1475.4 |

### O=C(O)c1cocc1O

| ion formed | atom | deprotonation enthalpy (kJ/mol) |
| --- | --- | --- |
| O=C([O-])c1cocc1O | O | 1375.1 |
| O=C(O)c1cocc1[O-] | O | 1382.1 |

### NS(=O)(=O)CF

| ion formed | atom | deprotonation enthalpy (kJ/mol) |
| --- | --- | --- |
| [NH-]S(=O)(=O)CF | N | 1417.3 |
| NS(=O)(=O)[CH-]F | C | 1534.2 |

### CC(C)O

| ion formed | atom | deprotonation enthalpy (kJ/mol) |
| --- | --- | --- |
| CC(C)[O-] | O | 1577.6 |

### CC(=O)NCO

| ion formed | atom | deprotonation enthalpy (kJ/mol) |
| --- | --- | --- |
| CC(=O)[N-]CO | N | 1479.3 |
| CC(=O)NC[O-] | O | 1518.8 |
| [CH2-]C(=O)NCO | C | 1541.3 |

### Nc1cnccc1S

| ion formed | atom | deprotonation enthalpy (kJ/mol) |
| --- | --- | --- |
| Nc1cnccc1[S-] | S | 1377.9 |
| [NH-]c1cnccc1S | N | 1471.8 |

### COCC(=O)N=[N+]=[N-]

| ion formed | atom | deprotonation enthalpy (kJ/mol) |
| --- | --- | --- |
| CO[CH-]C(=O)N=[N+]=[N-] | C | 1484.5 |